**Geometry (calculated, isolated molecules, Å, at the energy minimum)**

19
C6H9NO3
H 2.0635 0.1442 -1.6245
C 2.2258 0.1235 0.5260
O 1.9867 0.9567 1.6372
C -1.5067 -0.4156 1.4921
C 1.7585 0.7463 -0.7710
H -2.0665 1.0684 -0.7615
H -2.1352 -1.8614 0.1363
H 2.1368 1.7602 -0.8592
C -1.8526 0.0133 -0.9062
H 3.3044 -0.0224 0.4531
H 1.1096 0.7636 1.9827
H -3.3496 -0.6404 0.5286
C -0.3723 -0.1954 -1.1180
H 1.7645 -0.8583 0.6519
O 0.3223 0.8928 -0.7810
N -0.8169 -0.0816 2.3570
C -2.2939 -0.7997 0.3196
O 0.1071 -1.2392 -1.4840
H -2.3855 -0.3550 -1.7794

Structure: N#CCCC(=O)OCCO

16
C5H7NO2S
H 1.0671 1.2242 0.6987
H 1.7556 0.3164 -0.6246
C -0.1358 -0.3830 0.0379
O -1.2690 -0.4423 -0.3678
C 1.1503 2.8238 -1.5167
H 0.2344 -3.1726 1.5618
H -0.0272 1.2312 -2.1694
H -0.9510 -2.7619 0.2912
C 0.2220 1.7301 -1.2347
H -2.4725 -1.3854 1.6781
C 0.8253 0.7383 -0.2467
S -1.6005 -2.0130 2.4736
H -0.7040 2.1433 -0.8401
O 0.4322 -1.3188 0.8141
C -0.4272 -2.4076 1.1727
N 1.9002 3.6774 -1.7283

Structure: N#CCCC(=O)OCS

17
C5H6N2O4
O 1.5033 3.3773 1.9523
N -1.1703 -3.1698 -3.2234
H -0.7696 -0.0451 -1.5860
C 0.0122 -0.1130 0.3664
H -1.6987 -1.0274 -0.4792
C -0.0822 1.7215 1.7787
O -0.7096 0.9601 0.8041
O 1.0504 -0.4477 0.8597
H 1.0892 -1.7371 -1.5574
C -0.6027 -2.6696 -2.3496
C 0.0851 -2.0118 -1.2402
C -0.6828 -0.7769 -0.7827
H 0.4502 1.1251 2.5123
H -0.8154 2.3775 2.2304
O 1.1845 2.5336 -0.0274
H 0.1922 -2.7200 -0.4207
N 0.9641 2.6234 1.1627

Structure: N#CCCC(=O)OC[N+](=O)[O-]

16
C6H6N2O2
O 0.3902 -0.0990 -0.7736
C -2.0654 2.5579 -0.5844
H 1.3592 -1.8343 -1.0449
N -3.0761 3.0916 -0.4214
H 0.0193 -1.2979 1.6533
H -0.0027 2.4206 -0.2346
H -0.4967 2.0033 -1.8614
C -0.7819 0.4538 -0.4221
H 1.0036 -2.7052 1.2685
C -0.7767 1.9161 -0.8130
O -1.6754 -0.1275 0.1252
C 0.5409 -1.4813 -0.4259
C 2.0630 -0.9129 1.4337
N 3.0148 -0.3197 1.7124
C 0.8572 -1.6472 1.0532
H -0.3733 -2.0184 -0.6649

Structure: N#CCCOC(=O)CC#N

18
C6H8FNO2
H -1.2011 3.6533 -0.8175
C 0.3552 -2.3064 0.9569
O 0.4978 0.7591 1.1538
H -0.4684 3.1114 0.7166
H -0.0180 -1.6546 1.7440
C 0.1046 0.5897 0.0288
H -1.8071 1.3119 -0.4761
C -0.7720 1.5477 -0.7335
H 0.9978 -3.0554 1.4192
C -0.7711 -2.9844 0.3162
H 1.5499 -2.1282 -0.8381
N -1.6569 -3.5135 -0.2044
O 0.3736 -0.5106 -0.6972
F 0.7778 3.3196 -0.8427
C 1.1733 -1.4970 -0.0394
H -0.6537 1.3910 -1.8027
H 1.9970 -1.0124 0.4789
C -0.4786 2.9786 -0.3628

Structure: N#CCCOC(=O)CCF

25
C11H11NO2
H 1.8561 -1.6658 0.3071
C -0.6545 1.2157 -0.6394
C 1.2479 -2.5085 0.6323
C -0.9463 0.2557 -1.7710
C -1.1236 0.9504 0.6469
H 0.2144 3.5944 2.2905
C 0.4431 3.1994 0.1929
H -1.9773 -0.0886 -1.7262
H 1.0523 4.0736 0.0115
H -1.7203 0.0669 0.8295
O -0.5575 -1.8797 -0.8570
C 0.3266 -2.9434 -0.4992
H 1.9204 -3.3271 0.8883
H -1.1684 1.5766 2.6930
C 0.4929 -2.1250 1.8251
C -0.8100 1.8024 1.6989
C 0.1353 2.3421 -0.8579
H -0.7580 0.7291 -2.7309
N -0.1256 -1.8287 2.7555
H -0.3186 -3.7593 -0.1885
H 0.9208 -3.2370 -1.3606
C -0.0178 -0.9224 -1.6444
H 0.5108 2.5465 -1.8519
C -0.0285 2.9307 1.4730
O 1.0859 -0.9981 -2.1176

Structure: N#CCCOC(=O)Cc1ccccc1